Vibrations (calculated, isolated molecules, harmonic):

**O=C(O)/C=C/CO, C4H6O3**

Harmonic vibrations (cm^-1): 70, 142, 149, 228, 260, 297, 462, 586, 596, 686, 711, 848, 924, 970, 990, 1027, 1131, 1160, 1218, 1268, 1312, 1382, 1398, 1421, 1492, 1716, 1801, 3014, 3081, 3167, 3217, 3776, 3840
Zero-point energy: 63.4 kcal/mol
Entropy at 298.15 K (vibrations below 60 cm^-1 counted as 60): 357.6 J/(mol K)
Rotational constants (GHz): 7.015, 1.272, 1.089

**O=C(O)/C=C\Cc1ccccc1, C10H10O2**

Harmonic vibrations (cm^-1): 27, 39, 51, 109, 181, 234, 327, 359, 384, 411, 500, 522, 550, 624, 628, 692, 711, 726, 762, 822, 856, 863, 885, 930, 947, 992, 1008, 1015, 1019, 1049, 1051, 1103, 1159, 1172, 1199, 1208, 1226, 1275, 1325, 1334, 1340, 1365, 1458, 1488, 1490, 1532, 1633, 1652, 1695, 1789, 3054, 3141, 3157, 3168, 3178, 3187, 3196, 3205, 3206, 3772
Zero-point energy: 111.5 kcal/mol
Entropy at 298.15 K (vibrations below 60 cm^-1 counted as 60): 430.5 J/(mol K)
Rotational constants (GHz): 2.327, 0.472, 0.425